## Reaction thermochemistry, computed (gas phase, 298.15 K, ±2 to 4 kJ/mol)

reaction	type	reaction enthalpy (kJ/mol)
CC(C)CNS(=O)(=O)C[N+](=O)[O-] + C = CCC + CCNS(=O)(=O)C[N+](=O)[O-]	exchange of groups with methane	20
CC(C)CNS(=O)(=O)C[N+](=O)[O-] + 3 [H][H] = CC(C)CNS(=O)(=O)CN + 2 O	reduction of the nitro group with hydrogen	-470
CC(C)CNS(=O)(=O)C[N+](=O)[O-] + ClCl = CC(C)(Cl)CNS(=O)(=O)C[N+](=O)[O-] + Cl	chlorination of a saturated carbon	-140
CC(C)CNS(=O)(=O)C[N+](=O)[O-] + ClCl = CC(C)C(Cl)NS(=O)(=O)C[N+](=O)[O-] + Cl	chlorination of a saturated carbon	-135
O=C(O)N(F)CCO = C=CN(F)C(=O)O + O	loss of water	36
O=C(O)N(F)CCO + ClCl = O=C(O)N(F)C(Cl)CO + Cl	chlorination of a saturated carbon	-124
O=C(O)N(F)CCO + CO = COC(=O)N(F)CCO + O	esterification with methanol	-22
O=C(O)N(F)CCO + ClCl = O=C(O)N(F)CC(O)Cl + Cl	chlorination of a saturated carbon	-139
NCc1nccc(Cl)n1 + C = CN + Cc1nccc(Cl)n1	exchange of groups with methane	17
NCc1nccc(Cl)n1 + ClCl = NCc1ncc(Cl)c(Cl)n1 + Cl	chlorination of the aromatic ring	-108
NCc1nccc(Cl)n1 + O[N+](=O)[O-] = NCc1nc(Cl)cc([N+](=O)[O-])n1 + O	nitration of the aromatic ring with nitric acid	-108
NCc1nccc(Cl)n1 + ClCl = NC(Cl)c1nccc(Cl)n1 + Cl	chlorination of a saturated carbon	-140
Cc1ccc(CCN=[N+]=[N-])cc1 + ClCl = [N-]=[N+]=NCCc1ccc(CCl)cc1 + Cl	chlorination of a saturated carbon	-114
Cc1ccc(CCN=[N+]=[N-])cc1 + ClCl = Cc1ccc(CCN=[N+]=[N-])c(Cl)c1 + Cl	chlorination of the aromatic ring	-127
Cc1ccc(CCN=[N+]=[N-])cc1 + [H][H] = Cc1ccc(CCN)cc1 + N#N	reduction of the azide with hydrogen	-318
Cc1ccc(CCN=[N+]=[N-])cc1 + C = CCc1ccc(C)cc1 + CN=[N+]=[N-]	exchange of groups with methane	23
CCc1cocc1OC + O[N+](=O)[O-] = CCc1c(OC)coc1[N+](=O)[O-] + O	nitration of the aromatic ring with nitric acid	-113
CCc1cocc1OC + ClCl = COc1cocc1C(C)Cl + Cl	chlorination of a saturated carbon	-126
CCc1cocc1OC + ClCl = CCc1coc(Cl)c1OC + Cl	chlorination of the aromatic ring	-101
CCc1cocc1OC + ClCl = COc1cocc1CCCl + Cl	chlorination of a saturated carbon	-122
CN(C)CC(C)(C)C1CC1 + C = CC(C)CN(C)C + CC1CC1	exchange of groups with methane	11
CN(C)CC(C)(C)C1CC1 + ClCl = CN(C)CC(C)(C)C1CC1Cl + Cl	chlorination of a saturated carbon	-123
CN(C)CC(C)(C)C1CC1 + [H][H] = CC(C)C(C)(C)CN(C)C	opening of the three-membered ring with hydrogen	-148
CN(C)CC(C)(C)C1CC1 + ClCl = CN(C)CC(C)(CCl)C1CC1 + Cl	chlorination of a saturated carbon	-124
NS(=O)(=O)c1cnon1 + ClCl = NS(=O)(=O)c1nonc1Cl + Cl	chlorination of the aromatic ring	-96
NS(=O)(=O)c1cnon1 + O[N+](=O)[O-] = NS(=O)(=O)c1nonc1[N+](=O)[O-] + O	nitration of the aromatic ring with nitric acid	-61
ClCc1cccc(CCl)c1 + ClCl = ClCc1cc(Cl)cc(CCl)c1 + Cl	chlorination of the aromatic ring	-120
ClCc1cccc(CCl)c1 + O[N+](=O)[O-] = O=[N+]([O-])c1cc(CCl)cc(CCl)c1 + O	nitration of the aromatic ring with nitric acid	-122
ClCc1cccc(CCl)c1 + O[N+](=O)[O-] = O=[N+]([O-])c1c(CCl)cccc1CCl + O	nitration of the aromatic ring with nitric acid	-103
ClCc1cccc(CCl)c1 + C = CCl + Cc1cccc(CCl)c1	exchange of groups with methane	12
CSC1NCCCO1 + ClCl = CSC1NCCC(Cl)O1 + Cl	chlorination of a saturated carbon	-141
CSC1NCCCO1 + OO = CS(=O)C1NCCCO1 + O	oxidation of the sulfur atom with hydrogen peroxide	-214
CSC1NCCCO1 + ClCl = CSC1NCC(Cl)CO1 + Cl	chlorination of a saturated carbon	-130
Oc1ccc(F)s1 + ClCl = Oc1sc(F)cc1Cl + Cl	chlorination of the aromatic ring	-119
Oc1ccc(F)s1 + O[N+](=O)[O-] = O=[N+]([O-])c1cc(O)sc1F + O	nitration of the aromatic ring with nitric acid	-104
Oc1ccc(F)s1 + ClCl = Oc1cc(Cl)c(F)s1 + Cl	chlorination of the aromatic ring	-108
Oc1ccc(F)s1 + O[N+](=O)[O-] = O=[N+]([O-])c1cc(F)sc1O + O	nitration of the aromatic ring with nitric acid	-146
O=C(C=CC(O)S)C(F)(F)F + CN = CN=C(C=CC(O)S)C(F)(F)F + O	imine formation with methylamine	-17
O=C(C=CC(O)S)C(F)(F)F + ClCl = O=C(C=CC(O)(S)Cl)C(F)(F)F + Cl	chlorination of a saturated carbon	-122
O=C(C=CC(O)S)C(F)(F)F + NO = ON=C(C=CC(O)S)C(F)(F)F + O	oxime formation	-55
O=C(C=CC(O)S)C(F)(F)F + CO = COC(O)(C=CC(O)S)C(F)(F)F	addition of methanol to the carbonyl group	-51
CSc1cc([N+](=O)[O-])cc2c1SC(C(C)C)CC2S + ClCl = CSc1cc([N+](=O)[O-])cc2c1SC(C(C)C)CC2(S)Cl + Cl	chlorination of a saturated carbon	-114
CSc1cc([N+](=O)[O-])cc2c1SC(C(C)C)CC2S + ClCl = CSc1cc([N+](=O)[O-])c(Cl)c2c1SC(C(C)C)CC2S + Cl	chlorination of the aromatic ring	-90
CSc1cc([N+](=O)[O-])cc2c1SC(C(C)C)CC2S + 3 [H][H] = CSc1cc(N)cc2c1SC(C(C)C)CC2S + 2 O	reduction of the nitro group with hydrogen	-455
CSc1cc([N+](=O)[O-])cc2c1SC(C(C)C)CC2S + OO = CSc1cc([N+](=O)[O-])cc2c1S(=O)C(C(C)C)CC2S + O	oxidation of the sulfur atom with hydrogen peroxide	-190